Molecules in contact, calculated (gas phase, best geometry found, against the relaxed molecules far apart, from a machine-learned potential, ±0.1 kcal/mol):

pair: energy gained on contact (kcal/mol)
- CC(C)/C=N/N with furan (c1ccoc1): 4.4
- O[C@@H](S)Br with ethane (CC): 2.0
- N/N=C/CCO with OC=O: 10.8
- ketene (C=C=O) with ethylene (C=C): 2.1